**Computed geometry (gas phase, Å, at the energy minimum)**

**C[S@@](=O)[C@H](CO)C[Si](C)(C)C, C7H18O2SSi**

Rotational constants (GHz): 1.238, 0.476, 0.402

29
C7H18O2SSi
C 1.060 -0.151 2.162
H 3.004 -1.938 -0.859
Si 1.533 -0.363 0.366
C -0.908 1.242 -1.854
C -0.033 -0.785 -0.596
H -0.444 -1.686 -0.127
H -2.929 0.224 1.539
O -1.616 2.449 -1.733
H 2.275 -2.721 0.542
H -2.154 -1.386 1.362
H -2.541 2.203 -1.587
S -2.739 -0.387 -0.739
H -1.061 0.965 0.261
C -2.946 -0.728 1.011
H 0.353 0.669 2.301
H 1.939 0.071 2.770
C 2.313 1.211 -0.264
H 0.214 -1.080 -1.620
H 1.649 2.068 -0.144
C 2.720 -1.792 0.184
H -1.203 0.686 -2.754
H 0.604 -1.059 2.562
H 0.146 1.497 -1.961
O -3.688 0.725 -1.048
H 2.577 1.135 -1.319
H -3.912 -1.209 1.132
H 3.229 1.423 0.291
H 3.633 -1.619 0.756
C -1.072 0.336 -0.634

**CS(=O)(=O)CNS(=O)(=O)c1cccc(Cl)c1, C8H10ClNO4S2**

Rotational constants (GHz): 0.677, 0.195, 0.184

26
C8H10ClNO4S2
H 2.304 0.511 -0.798
C 1.857 -0.346 -1.279
O -2.138 3.426 0.563
S 0.749 -0.874 1.162
C -0.727 1.250 0.549
H -1.478 -0.639 1.014
C 0.514 -2.365 -1.104
H -2.479 2.902 3.389
C 1.509 -1.738 -3.220
H 1.670 -1.952 -4.265
H -0.066 -3.052 -0.506
C -1.632 2.411 2.917
S -2.099 2.164 1.237
H -0.920 1.232 -0.528
H -1.444 1.444 3.374
C 2.068 -0.612 -2.627
N -0.669 -0.051 1.173
C 1.078 -1.226 -0.535
O 0.481 -2.102 1.828
O 1.742 0.046 1.606
C 0.739 -2.605 -2.451
Cl 0.058 -4.011 -3.186
H 2.676 0.057 -3.219
H 0.191 1.797 0.752
H -0.753 3.049 2.951
O -3.230 1.282 1.204

**CC(C)(C)[C@@H]1CCC[C@@H](F)[C@@]1(Cl)C(=O)c1nnon1, C12H17ClFN3O2**

Rotational constants (GHz): 0.534, 0.292, 0.244

36
C12H17ClFN3O2
C -0.253 0.851 0.089
H 2.437 -0.633 -1.210
F -2.583 1.242 0.234
H 0.936 -1.266 2.254
H -2.715 -0.431 -1.725
N 0.840 3.484 3.851
H -1.302 2.715 -0.226
H -0.883 1.889 -2.502
O 0.438 4.289 2.772
H 1.645 -2.040 -1.925
C -1.850 -0.023 -2.251
N 0.632 2.291 3.542
H -0.145 -3.318 -0.633
H 0.257 -0.344 -2.397
O -0.871 0.187 2.312
N -0.007 3.486 1.785
C -0.290 -0.632 -0.329
H 1.995 -0.143 1.383
H -0.657 -1.806 -2.088
C 0.920 -1.546 0.083
C -1.455 1.664 -0.468
H -2.612 2.016 -2.197
C -1.712 1.458 -1.940
H 1.161 -3.658 0.497
H -0.360 -2.984 1.089
C -0.352 1.014 1.611
C 0.111 2.283 2.259
C 2.011 -1.611 -0.994
H 2.450 -1.826 1.557
H -2.023 -0.163 -3.318
C 1.600 -1.160 1.401
H -1.163 -1.013 0.209
C -0.583 -0.750 -1.830
C 0.356 -2.960 0.267
H 2.816 -2.254 -0.636
Cl 1.212 1.687 -0.527

**CC(C)(C)[C@@H]1CCC[C@@H](F)[C@]1(Cl)C(=O)c1nnon1, C12H17ClFN3O2**

Rotational constants (GHz): 0.509, 0.311, 0.257

36
C12H17ClFN3O2
N 3.898 -0.452 3.244
H 0.671 -1.872 1.498
Cl 1.698 2.328 0.047
H 0.183 -2.075 -0.942
H -0.914 -2.493 1.879
C -0.390 0.574 0.300
H -1.373 -2.750 -0.496
N 3.744 -0.727 2.037
H -3.060 -0.393 -0.083
O 2.441 -1.247 -0.403
H -1.823 0.468 -2.181
H -2.664 -0.054 1.608
H -0.267 0.933 1.325
C -1.297 1.595 -0.409
H -2.880 -1.716 1.060
C 0.997 0.565 -1.866
H -1.308 -1.423 -1.641
C -0.855 -1.820 -0.735
O 2.817 0.365 3.643
C 2.053 -0.296 0.224
H 0.755 -0.467 -2.109
H -2.291 1.563 0.027
C 2.586 -0.099 1.611
C -0.994 -0.873 0.462
H -0.400 -0.949 2.563
C 1.030 0.692 -0.339
N 2.022 0.562 2.577
C -1.363 1.422 -1.921
H 0.020 1.308 -3.595
H -1.998 2.197 -2.350
F 2.267 0.802 -2.364
C -2.489 -0.739 0.777
H 0.421 2.534 -2.399
H -0.904 2.589 -0.195
C -0.362 -1.576 1.672
C 0.032 1.523 -2.527

**CC(C)(C)[C@@H]1CCC[C@H](F)[C@@]1(Cl)C(=O)c1nnon1, C12H17ClFN3O2**

Rotational constants (GHz): 0.527, 0.300, 0.244

36
C12H17ClFN3O2
H 2.230 -0.742 -0.144
C 1.654 -1.409 -0.787
O -0.165 -1.770 1.833
N 1.656 -1.120 3.896
H 2.346 -1.802 -1.533
H -3.287 0.560 -0.192
H 0.513 -2.097 -3.135
C -0.188 -1.696 -2.403
H 0.408 0.877 -3.039
C -0.562 -0.109 -0.525
C -2.134 1.931 1.003
H 1.880 -0.081 -3.052
H -1.215 -0.952 -0.274
C -1.328 0.853 1.671
H -0.803 1.843 -1.405
H 1.658 1.163 -1.824
H -1.518 2.821 0.877
N 2.791 -0.939 4.383
C 1.147 0.396 -2.400
H -1.941 -0.037 1.829
C -1.423 0.970 -1.194
N 2.828 -0.096 2.314
H -3.177 2.176 -0.867
C -0.095 0.392 0.864
H -1.775 0.592 -2.154
F -0.890 1.269 2.921
H -1.017 -1.248 -2.952
C 0.519 -0.677 -1.503
C 0.461 -0.744 1.739
H 1.291 -2.253 -0.202
H -0.578 -2.528 -1.815
O 3.582 -0.300 3.411
Cl 1.043 1.760 0.736
H -2.970 2.186 1.653
C 1.666 -0.593 2.614
C -2.610 1.405 -0.346